Conformers, calculated (gas phase, atoms numbered as in the SMILES, hydrogens last, ±0.1 kcal/mol)

CP(C)c1nccn1C(F)F:

conformer	shape	relative energy (kcal/mol)
1	C1-P2-C4-N5 38°; C7-N8-C9-F10 -50°	0.00
2	C1-P2-C4-N5 -17°; C7-N8-C9-F10 112°	2.68
3	C1-P2-C4-N5 162°; C7-N8-C9-F10 -17°	6.07

C#C[C@@H](C=O)CC=O:

conformer	shape	relative energy (kcal/mol)
1	C2-C3-C4-O5 122°; C2-C3-C6-C7 168°; C3-C6-C7-O8 -12°	0.00
2	C2-C3-C4-O5 175°; C2-C3-C6-C7 -67°; C3-C6-C7-O8 -9°	0.88
3	C2-C3-C4-O5 139°; C2-C3-C6-C7 77°; C3-C6-C7-O8 10°	0.89
4	C2-C3-C4-O5 137°; C2-C3-C6-C7 -53°; C3-C6-C7-O8 145°	2.37

COCNC(=O)[C@@H](N)N(C)C:

conformer	shape	relative energy (kcal/mol)
1	C1-O2-C3-N4 -69°; O2-C3-N4-C5 103°; C3-N4-C5-O6 2°; N4-C5-C7-N8 -161°; C5-C7-N8-H19 -133°; hydrogen bond N8-H···O6 2.13 Å	0.00
2	C1-O2-C3-N4 -177°; O2-C3-N4-C5 92°; C3-N4-C5-O6 8°; N4-C5-C7-N8 -161°; C5-C7-N8-H19 -13°; hydrogen bond N8-H···O6 2.14 Å	1.83
3	C1-O2-C3-N4 70°; O2-C3-N4-C5 -101°; C3-N4-C5-O6 -2°; N4-C5-C7-N8 -19°; C5-C7-N8-H19 -74°	2.04
4	C1-O2-C3-N4 178°; O2-C3-N4-C5 176°; C3-N4-C5-O6 -4°; N4-C5-C7-N8 -164°; C5-C7-N8-H19 -11°; hydrogen bond N8-H···O6 2.13 Å	3.51
5	C1-O2-C3-N4 -67°; O2-C3-N4-C5 -74°; C3-N4-C5-O6 174°; N4-C5-C7-N8 166°; C5-C7-N8-H19 20°; hydrogen bond N8-H···O6 2.20 Å	3.86

CSc1cnnnc1[C@@H](SC)[C@@H](N)OC(=O)c1ncn[nH]1:

conformer	shape	relative energy (kcal/mol)
1	C1-S2-C3-C4 -4°; N7-C8-C9-S10 -90°; C8-C9-S10-C11 56°; C8-C9-C12-N13 170°; C9-C12-N13-H31 -177°; hydrogen bond N21-H···N7 2.19 Å	0.00
2	C1-S2-C3-C4 -16°; N7-C8-C9-S10 -68°; C8-C9-S10-C11 61°; C8-C9-C12-N13 -67°; C9-C12-N13-H31 178°; hydrogen bond N13-H···N7 2.23 Å	0.05
3	C1-S2-C3-C4 87°; N7-C8-C9-S10 -91°; C8-C9-S10-C11 57°; C8-C9-C12-N13 -67°; C9-C12-N13-H31 58°; hydrogen bond N13-H···N7 2.18 Å	0.82
4	C1-S2-C3-C4 24°; N7-C8-C9-S10 138°; C8-C9-S10-C11 -78°; C8-C9-C12-N13 162°; C9-C12-N13-H31 -177°	2.86
5	C1-S2-C3-C4 81°; N7-C8-C9-S10 -96°; C8-C9-S10-C11 56°; C8-C9-C12-N13 -67°; C9-C12-N13-H31 61°; hydrogen bond N13-H···N7 2.19 Å	3.07

CSc1cnnnc1[C@@H](SC)[C@H](N)OC(=O)c1ncn[nH]1:

conformer	shape	relative energy (kcal/mol)
1	C1-S2-C3-C4 6°; N7-C8-C9-S10 -55°; C8-C9-S10-C11 78°; C8-C9-C12-N13 174°; C9-C12-N13-H31 34°	0.00
2	C1-S2-C3-C4 14°; N7-C8-C9-S10 110°; C8-C9-S10-C11 -143°; C8-C9-C12-N13 149°; C9-C12-N13-H31 -62°	1.01
3	C1-S2-C3-C4 80°; N7-C8-C9-S10 -92°; C8-C9-S10-C11 69°; C8-C9-C12-N13 176°; C9-C12-N13-H31 157°	1.11
4	C1-S2-C3-C4 -6°; N7-C8-C9-S10 -93°; C8-C9-S10-C11 -136°; C8-C9-C12-N13 176°; C9-C12-N13-H31 -37°	2.50

C#CC=C=CCc1ccccc1:

conformer	shape	relative energy (kcal/mol)
1	C4-C5-C6-C7 -116°; C5-C6-C7-C8 -123°	0.00
2	C4-C5-C6-C7 -119°; C5-C6-C7-C8 -106°	0.28
3	C4-C5-C6-C7 121°; C5-C6-C7-C8 -78°	0.31